Computed bond lengths and angles (isolated molecules, atoms numbered as in the SMILES, hydrogens last)

C#C[C@@H]1CN[C@@H]([C@](C)(Br)CC(=O)OC)CCC[C@H]1O:

bond: length (Å)
C1#C2: 1.207
C2-C3: 1.465
C3-C4: 1.533
C4-N5: 1.452
N5-C6: 1.445
C6-C7: 1.555
C7-C8: 1.517
C7-Br9: 1.990
C7-C10: 1.532
C10-C11: 1.508
C11=O12: 1.205
C11-O13: 1.338
O13-C14: 1.432
C6-C15: 1.533
C15-C16: 1.533
C16-C17: 1.534
C17-C18: 1.524
C18-O19: 1.425
C18-C3: 1.536

angle: value (degrees)
C1-C2-C3: 177.7
C2-C3-C4: 111.4
C2-C3-C18: 109.1
C4-C3-C18: 112.1
C3-C4-N5: 110.9
C4-N5-C6: 119.9
N5-C6-C7: 115.6
N5-C6-C15: 111.3
C7-C6-C15: 111.7
C6-C7-C8: 114.6
C6-C7-Br9: 105.5
C6-C7-C10: 110.1
C8-C7-Br9: 106.7
C8-C7-C10: 112.7

C#C[C@@H]1CN[C@H]([C@@](C)(Br)CC(=O)OC)CCC[C@@H]1O:

bond: length (Å)
C1#C2: 1.206
C2-C3: 1.465
C3-C4: 1.545
C4-N5: 1.449
N5-C6: 1.454
C6-C7: 1.541
C7-C8: 1.519
C7-Br9: 1.981
C7-C10: 1.526
C10-C11: 1.511
C11=O12: 1.208
C11-O13: 1.340
O13-C14: 1.434
C6-C15: 1.525
C15-C16: 1.528
C16-C17: 1.532
C17-C18: 1.540
C18-O19: 1.424
C18-C3: 1.538

angle: value (degrees)
C1-C2-C3: 178.5
C2-C3-C4: 107.5
C2-C3-C18: 110.4
C4-C3-C18: 114.9
C3-C4-N5: 117.1
C4-N5-C6: 116.9
N5-C6-C7: 111.4
N5-C6-C15: 111.9
C7-C6-C15: 114.0
C6-C7-C8: 112.8
C6-C7-Br9: 109.2
C6-C7-C10: 110.8
C8-C7-Br9: 107.1
C8-C7-C10: 112.4

C#C[C@@H]1CN[C@H]([C@@](C)(Br)CC(=O)OC)CCC[C@H]1O:

bond: length (Å)
C1#C2: 1.206
C2-C3: 1.463
C3-C4: 1.532
C4-N5: 1.461
N5-C6: 1.459
C6-C7: 1.538
C7-C8: 1.521
C7-Br9: 1.993
C7-C10: 1.530
C10-C11: 1.508
C11=O12: 1.206
C11-O13: 1.338
O13-C14: 1.433
C6-C15: 1.531
C15-C16: 1.530
C16-C17: 1.542
C17-C18: 1.531
C18-O19: 1.426
C18-C3: 1.532

angle: value (degrees)
C1-C2-C3: 179.6
C2-C3-C4: 111.0
C2-C3-C18: 110.6
C4-C3-C18: 114.2
C3-C4-N5: 112.3
C4-N5-C6: 115.6
N5-C6-C7: 110.2
N5-C6-C15: 110.4
C7-C6-C15: 111.1
C6-C7-C8: 113.7
C6-C7-Br9: 106.7
C6-C7-C10: 114.5
C8-C7-Br9: 106.7
C8-C7-C10: 108.7

C[C@@H](Br)CCCc1ccccc1:

bond: length (Å)
C1-C2: 1.512
C2-Br3: 1.967
C2-C4: 1.516
C4-C5: 1.524
C5-C6: 1.532
C6-C7: 1.506
C7:C8: 1.393
C8:C9: 1.392
C9:C10: 1.389
C10:C11: 1.392
C11:C12: 1.389
C12:C7: 1.397

angle: value (degrees)
C1-C2-Br3: 108.7
C1-C2-C4: 112.7
Br3-C2-C4: 110.1
C2-C4-C5: 115.8
C4-C5-C6: 114.1
C5-C6-C7: 112.8
C6-C7-C8: 121.4
C6-C7-C12: 120.3
C8-C7-C12: 118.3
C7-C8-C9: 121.0
C8-C9-C10: 120.1
C9-C10-C11: 119.5
C10-C11-C12: 120.2
C11-C12-C7: 120.9

CS(=O)(=O)[C@@H]1CC[C@@H]2CC[C@]2(C(=O)C2CCC2)CCN1:

bond: length (Å)
C1-S2: 1.769
S2=O3: 1.440
S2=O4: 1.434
S2-C5: 1.797
C5-C6: 1.523
C6-C7: 1.524
C7-C8: 1.521
C8-C9: 1.543
C9-C10: 1.538
C10-C11: 1.561
C11-C12: 1.511
C12=O13: 1.217
C12-C14: 1.510
C14-C15: 1.547
C15-C16: 1.543
C16-C17: 1.543
C11-C18: 1.534
C18-C19: 1.529
C19-N20: 1.451
N20-C5: 1.446
C11-C8: 1.573
C17-C14: 1.555

angle: value (degrees)
C1-S2-O3: 107.8
C1-S2-O4: 108.1
C1-S2-C5: 102.8
O3-S2-O4: 119.8
O3-S2-C5: 108.0
O4-S2-C5: 109.0
S2-C5-C6: 110.4
S2-C5-N20: 110.4
C6-C5-N20: 112.7
C5-C6-C7: 109.4
C6-C7-C8: 115.7
C7-C8-C9: 114.6
C7-C8-C11: 123.4
C9-C8-C11: 88.6

CS(=O)(=O)[C@@H]1CC[C@H]2CC[C@]2(C(=O)C2CCC2)CCN1:

bond: length (Å)
C1-S2: 1.768
S2=O3: 1.438
S2=O4: 1.438
S2-C5: 1.812
C5-C6: 1.526
C6-C7: 1.526
C7-C8: 1.516
C8-C9: 1.540
C9-C10: 1.538
C10-C11: 1.554
C11-C12: 1.521
C12=O13: 1.217
C12-C14: 1.508
C14-C15: 1.564
C15-C16: 1.544
C16-C17: 1.543
C11-C18: 1.530
C18-C19: 1.529
C19-N20: 1.450
N20-C5: 1.435
C11-C8: 1.569
C17-C14: 1.543

angle: value (degrees)
C1-S2-O3: 108.1
C1-S2-O4: 108.0
C1-S2-C5: 103.5
O3-S2-O4: 119.4
O3-S2-C5: 108.2
O4-S2-C5: 108.5
S2-C5-C6: 106.6
S2-C5-N20: 107.8
C6-C5-N20: 116.4
C5-C6-C7: 114.2
C6-C7-C8: 115.6
C7-C8-C9: 118.0
C7-C8-C11: 125.4
C9-C8-C11: 88.0